Computed vibrations (gas phase, harmonic):

**Nc1cc(/N=C\[C@]2(C(=O)O)C[C@H](NB(O)O)O2)cnn1, C9H12BN5O5**

Frequencies (harmonic, cm-1): 39, 44, 60, 73, 75, 97, 115, 142, 165, 178, 205, 219, 241, 286, 304, 346, 360, 388, 409, 422, 463, 482, 496, 503, 514, 538, 548, 580, 592, 614, 618, 653, 667, 682, 685, 742, 751, 757, 786, 810, 882, 883, 890, 910, 918, 927, 954, 982, 1028, 1033, 1076, 1077, 1098, 1100, 1144, 1146, 1174, 1187, 1233, 1250, 1257, 1279, 1308, 1336, 1347, 1393, 1424, 1426, 1433, 1452, 1481, 1488, 1553, 1576, 1627, 1653, 1726, 1804, 3095, 3132, 3156, 3163, 3191, 3215, 3581, 3620, 3703, 3721, 3764, 3887
Zero-point energy: 630.0 kJ/mol
Entropy at 298.15 K (vibrations below 60 cm^-1 counted as 60): 572.9 J/(mol K)
Rotational constants (GHz): 0.512, 0.290, 0.214

**Nc1cc(NC(=O)[C@H]2COCO[C@@H]2B(O)O)co1, C9H13BN2O6**

Frequencies (harmonic, cm-1): 26, 30, 47, 66, 78, 125, 138, 150, 173, 186, 214, 243, 282, 320, 339, 378, 404, 426, 449, 477, 485, 521, 554, 588, 596, 629, 654, 665, 671, 679, 690, 736, 740, 788, 791, 846, 853, 893, 925, 961, 971, 975, 1005, 1012, 1040, 1047, 1066, 1096, 1109, 1149, 1164, 1198, 1206, 1232, 1259, 1263, 1299, 1309, 1314, 1353, 1368, 1391, 1396, 1402, 1446, 1464, 1471, 1504, 1524, 1558, 1620, 1666, 1693, 1741, 2974, 3006, 3040, 3069, 3124, 3153, 3296, 3304, 3557, 3560, 3662, 3838, 3898
Zero-point energy: 637.6 kJ/mol
Entropy at 298.15 K (vibrations below 60 cm^-1 counted as 60): 547.5 J/(mol K)
Rotational constants (GHz): 1.033, 0.195, 0.181

**Nc1cc(NC(=O)c2nnno2)c(NO)c(N(N)C(=O)O)c1, C9H10N8O5**

Frequencies (harmonic, cm-1): 30, 34, 46, 57, 59, 66, 98, 113, 129, 174, 186, 195, 229, 242, 259, 274, 279, 288, 301, 311, 323, 360, 383, 407, 445, 488, 524, 549, 562, 570, 603, 616, 635, 654, 656, 682, 692, 712, 752, 775, 780, 802, 814, 860, 865, 889, 897, 916, 983, 991, 1026, 1047, 1076, 1085, 1122, 1133, 1171, 1217, 1233, 1257, 1268, 1306, 1326, 1355, 1363, 1392, 1416, 1420, 1473, 1499, 1508, 1518, 1554, 1588, 1641, 1659, 1676, 1689, 1766, 1778, 3200, 3236, 3459, 3476, 3506, 3577, 3579, 3683, 3809, 3827
Zero-point energy: 600.9 kJ/mol
Entropy at 298.15 K (vibrations below 60 cm^-1 counted as 60): 617.3 J/(mol K)
Rotational constants (GHz): 0.496, 0.155, 0.124